# Enthalpies of isomers, calculated (isolated molecules, 298.15 K, from a machine-learned potential, ±0.5 kcal/mol)

## C20H35ClF2O

isomer	relative enthalpy (kcal/mol)
OCC1([C@H](CC[C@H]2CCCCCC[C@@H]2Cl)C(F)F)CCCCCC1	0.0
OCC1([C@H](CC[C@@H]2CCCCCC[C@H]2Cl)C(F)F)CCCCCC1	0.4
OCC1([C@H](CC[C@H]2CCCCCC[C@H]2Cl)C(F)F)CCCCCC1	2.6
OCC1([C@H](CC[C@@H]2CCCCCC[C@@H]2Cl)C(F)F)CCCCCC1	1.1

## C5H3F4N3O3

isomer	relative enthalpy (kcal/mol)
NC(F)(F)c1ncc(C(F)(F)[N+](=O)[O-])o1	1.0
O=C(c1nnon1)[C@H](F)OCC(F)(F)F	0.0